Relaxed molecules: computed positions (bohr); atoms in the order of the SMILES, hydrogens last

atom x y z
Cl1 -5.791 0.284 0.438
C2 -2.950 0.333 2.224
Cl3 -2.773 3.164 4.020
C4 -0.689 0.052 0.544
C5 -0.137 1.801 -1.337
C6 1.988 1.408 -2.819
N7 3.551 -0.562 -2.548
C8 2.996 -2.219 -0.739
C9 0.910 -2.001 0.851
H10 -3.075 -1.206 3.568
H11 -1.333 3.428 -1.643
H12 2.467 2.733 -4.300
H13 4.275 -3.804 -0.541
H14 0.556 -3.411 2.288

Bonds of each atom but hydrogen, with their lengths:
Cl1: C2 3.356
C2: Cl1 3.356, Cl3 3.357, C4 2.831, H10 2.047
Cl3: C2 3.357
C4: C2 2.831, C5 2.627, C9 2.620
C5: C4 2.627, C6 2.620, H11 2.042
C6: C5 2.620, N7 2.529, H12 2.044
N7: C6 2.529, C8 2.515
C8: N7 2.515, C9 2.632, H13 2.046
C9: C4 2.620, C8 2.632, H14 2.044

Aromatic bonds: C4:C5, C4:C9, C5:C6, C6:N7, N7:C8, C8:C9

SMILES: ClC(Cl)c1ccncc1

---

atom x y z
C1 -6.806 -0.759 -3.581
O2 -5.572 -1.960 -1.537
C3 -3.206 -1.144 -0.968
C4 -1.951 0.785 -2.239
C5 0.481 1.459 -1.484
C6 1.671 0.271 0.530
C7 4.307 1.024 1.274
C8 4.613 1.637 4.067
N9 5.989 -1.205 0.761
O10 7.651 -0.760 -0.731
C11 0.385 -1.675 1.777
C12 -2.020 -2.377 1.041
H13 -8.645 -1.653 -3.733
H14 -5.763 -1.023 -5.339
H15 -7.051 1.256 -3.224
H16 -2.820 1.763 -3.802
H17 1.457 2.947 -2.492
H18 4.966 2.579 0.091
H19 4.148 0.004 5.226
H20 6.552 2.192 4.474
H21 3.356 3.182 4.578
H22 1.282 -2.662 3.325
H23 -3.021 -3.883 1.991

Bonds of each atom but hydrogen, with their lengths:
C1: O2 2.673, H13 2.050, H14 2.061, H15 2.061
O2: C1 2.673, C3 2.567
C3: O2 2.567, C4 2.629, C12 2.639
C4: C3 2.629, C5 2.634, H16 2.038
C5: C4 2.634, C6 2.624, H17 2.045
C6: C5 2.624, C7 2.841, C11 2.645
C7: C6 2.841, C8 2.876, N9 2.839, H18 2.062
C8: C7 2.876, H19 2.056, H20 2.058, H21 2.056
N9: C7 2.839, O10 2.277
O10: N9 2.277
C11: C6 2.645, C12 2.611, H22 2.043
C12: C3 2.639, C11 2.611, H23 2.043

Double bond: N9=O10
Aromatic bonds: C3:C4, C3:C12, C4:C5, C5:C6, C6:C11, C11:C12

SMILES: COc1ccc([C@@H](C)N=O)cc1

---

atom x y z
C1 2.761 0.736 -6.137
C2 2.303 -0.941 -4.321
C3 0.571 -0.439 -2.137
C4 -1.753 -2.209 -2.190
C5 -0.964 -4.855 -2.118
N6 -0.224 -6.910 -2.055
N7 1.938 -0.678 0.213
C8 1.023 0.209 2.454
C9 -1.033 1.681 2.833
B10 -1.680 2.583 5.519
O11 -0.173 1.876 7.498
O12 -3.722 4.084 6.082
H13 1.907 2.593 -6.107
H14 4.003 0.298 -7.697
H15 3.171 -2.798 -4.386
H16 -0.128 1.496 -2.273
H17 -2.937 -1.833 -0.548
H18 -2.860 -1.881 -3.894
H19 3.303 -1.992 0.286
H20 2.156 -0.331 4.070
H21 -2.185 2.238 1.229
H22 -0.783 2.551 9.063
H23 -4.697 4.526 4.627

Bonds of each atom but hydrogen, with their lengths:
C1: C2 2.514, H13 2.044, H14 2.042
C2: C1 2.514, C3 2.832, H15 2.051
C3: C2 2.832, C4 2.922, N7 2.729, H16 2.062
C4: C3 2.922, C5 2.762, H17 2.059, H18 2.058
C5: C4 2.762, N6 2.185
N6: C5 2.185
N7: C3 2.729, C8 2.578, H19 1.896
C8: N7 2.578, C9 2.557, H20 2.046
C9: C8 2.557, B10 2.906, H21 2.052
B10: C9 2.906, O11 2.586, O12 2.596
O11: B10 2.586, H22 1.810
O12: B10 2.596, H23 1.806

Double bonds: C1=C2, C8=C9
Triple bond: C5#N6

SMILES: C=C[C@@H](CC#N)N/C=C/B(O)O

---

atom x y z
N1 1.353 3.905 2.580
C2 2.082 2.002 0.716
C3 -0.073 0.172 0.148
C4 -0.519 -1.755 2.245
N5 -1.204 -0.553 4.645
C6 0.418 -1.206 -2.302
C7 -0.243 0.051 -4.754
C8 -1.777 -2.159 -3.825
H9 1.011 3.037 4.249
H10 2.785 5.144 2.846
H11 3.748 0.889 1.272
H12 2.566 2.981 -1.033
H13 -1.794 1.304 -0.087
H14 -1.941 -3.110 1.585
H15 1.228 -2.813 2.547
H16 -2.835 0.423 4.430
H17 -1.541 -1.887 5.973
H18 2.098 -2.376 -2.312
H19 -1.098 1.902 -4.645
H20 0.978 -0.241 -6.362
H21 -3.647 -1.769 -3.104
H22 -1.589 -3.936 -4.807

Bonds of each atom but hydrogen, with their lengths:
N1: C2 2.762, H9 1.912, H10 1.912
C2: N1 2.762, C3 2.884, H11 2.079, H12 2.062
C3: C2 2.884, C4 2.883, C6 2.854, H13 2.073
C4: C3 2.883, N5 2.770, H14 2.072, H15 2.065
N5: C4 2.770, H16 1.913, H17 1.912
C6: C3 2.854, C7 2.834, C8 2.837, H18 2.047
C7: C6 2.834, C8 2.846, H19 2.042, H20 2.040
C8: C6 2.837, C7 2.846, H21 2.042, H22 2.039

SMILES: NCC(CN)C1CC1

---

atom x y z
F1 -2.255 3.881 1.856
C2 -1.068 1.924 0.771
C3 -0.594 -0.235 2.152
C4 0.638 -2.191 0.911
C5 1.316 -1.874 -1.607
N6 0.849 0.229 -2.921
C7 -0.335 2.111 -1.737
H8 -1.171 -0.363 4.105
H9 1.066 -3.936 1.879
H10 2.276 -3.368 -2.616
H11 -0.720 3.818 -2.791

Bonds of each atom but hydrogen, with their lengths:
F1: C2 2.533
C2: F1 2.533, C3 2.606, C7 2.620
C3: C2 2.606, C4 2.624, H8 2.040
C4: C3 2.624, C5 2.627, H9 2.041
C5: C4 2.627, N6 2.523, H10 2.042
N6: C5 2.523, C7 2.519
C7: C2 2.620, N6 2.519, H11 2.043

Aromatic bonds: C2:C3, C2:C7, C3:C4, C4:C5, C5:N6, N6:C7

SMILES: Fc1cccnc1

---

atom x y z
C1 1.211 -0.809 3.654
C2 -0.637 -1.531 1.583
O3 -2.384 0.501 1.363
C4 0.713 -2.018 -0.868
C5 0.837 -0.393 -2.804
Si6 -0.497 2.871 -2.984
H7 0.221 -0.564 5.437
H8 2.135 0.959 3.151
H9 2.651 -2.263 3.876
H10 -1.640 -3.251 2.143
H11 -3.760 -0.047 0.314
H12 1.679 -3.825 -0.979
H13 1.921 -1.013 -4.431
H14 0.490 3.950 -5.370
H15 0.343 4.520 -0.907
H16 -3.280 2.910 -3.180

Bonds of each atom but hydrogen, with their lengths:
C1: C2 2.868, H7 2.054, H8 2.057, H9 2.058
C2: C1 2.868, O3 2.689, C4 2.840, H10 2.068
O3: C2 2.689, H11 1.815
C4: C2 2.840, C5 2.531, H12 2.052
C5: C4 2.531, Si6 3.531, H13 2.051
Si6: C5 3.531, H14 2.798, H15 2.782, H16 2.790

Double bond: C4=C5

SMILES: C[C@@H](O)/C=C\[SiH3]